Distorted molecules, computed positions (Å) and forces (eV/Å, ±0.009). Atoms in the order of the SMILES, hydrogens last

**C#CC[C@@H](N)C(=O)NC**

Energy above the relaxed shape: 2.117 eV

19
positions, forces
C -0.359 1.908 -2.434 2.461 -0.336 7.111
C 0.087 1.868 -1.209 -3.109 1.047 -7.960
C 0.487 2.002 0.167 -0.591 -2.417 -0.930
C -0.029 0.695 0.868 -2.116 5.325 4.264
N -1.530 0.533 0.836 0.828 0.411 0.523
C 0.761 -0.394 0.476 4.121 -7.027 -2.199
O 2.048 -0.400 0.332 -4.463 0.512 0.603
N 0.008 -1.597 0.235 -2.500 2.426 1.550
C 0.541 -2.920 -0.070 -0.393 0.234 4.049
H -0.729 1.829 -3.423 0.013 -0.046 -0.223
H 1.534 2.001 0.128 1.655 -0.153 0.516
H 0.166 2.888 0.611 -0.875 1.286 0.750
H 0.202 0.945 1.992 -0.214 -0.917 -1.784
H -2.037 1.195 1.486 1.206 -0.952 -1.214
H -1.794 0.728 -0.120 -0.450 0.164 -0.106
H -1.057 -1.494 0.496 3.054 -0.155 -0.611
H 1.060 -3.410 0.888 -1.379 0.774 -2.049
H 1.269 -2.680 -0.715 3.026 0.077 -2.501
H -0.202 -3.528 -0.554 -0.276 -0.255 0.208

**ClC[C@@H]1CCC=C[C@H]1Br**

Energy above the relaxed shape: 2.015 eV

19
positions, forces
Cl -0.392 -0.979 -2.922 0.838 -2.033 -0.563
C -1.067 0.190 -1.843 1.159 3.119 -2.521
C -0.439 0.359 -0.480 -2.590 -4.549 -2.461
C 1.011 0.509 -0.526 0.165 0.413 2.400
C 1.352 0.878 0.936 3.421 -2.025 2.016
C 0.815 -0.138 1.980 -4.949 -1.431 -6.239
C -0.293 -0.967 1.600 4.612 2.190 3.485
C -0.862 -0.875 0.312 -0.694 -2.510 -1.480
Br -2.828 -1.111 0.594 -0.327 0.635 -0.174
H -0.711 1.090 -2.450 -1.079 -0.429 1.103
H -2.128 0.095 -1.989 -0.378 0.109 0.843
H -1.032 1.106 -0.126 -0.858 2.766 1.578
H 1.492 -0.426 -0.859 -0.075 0.457 0.384
H 1.276 1.303 -1.163 0.450 0.904 -0.946
H 2.504 0.750 1.028 -1.603 0.468 -0.033
H 1.152 1.833 1.442 -0.250 0.339 -1.328
H 1.281 -0.240 2.849 1.743 -0.378 3.596
H -0.632 -1.735 2.273 -0.062 -0.101 0.160
H -0.769 -1.920 -0.191 0.478 2.058 0.181